Calculated bond dissociation enthalpies of CSC=NCCC#N (gas phase, 298.15 K, ±0.02 eV)

| bond | radicals formed | bond dissociation enthalpy (eV) |
| --- | --- | --- |
| C-C | [CH2]N=CSC + [CH2]C#N | 3.084 |
| C-S | methyl radical ([CH3]) + N#CCCN=C[S] | 3.352 |
| C-N | CSC=[N] + [CH2]CC#N | 3.374 |
| C-S | C[S] + [CH]=NCCC#N | 3.410 |
| C-H | CSC=N[CH]CC#N + hydrogen atom ([H]) | 3.774 |
| C-H | CSC=NC[CH]C#N + hydrogen atom ([H]) | 4.090 |
| C-H | [CH2]SC=NCCC#N + hydrogen atom ([H]) | 4.143 |
| C-H | CS[C]=NCCC#N + hydrogen atom ([H]) | 4.196 |
| C-C | [CH2]CN=CSC + [C]#N | 5.281 |